**Computed bonds broken and formed (isolated molecules, 298.15 K, bond dissociation enthalpies in kcal/mol, ±0.5 kcal/mol)**

CS(=O)(=O)C=CCc1ccccc1 + ClCl → Cl + CS(=O)(=O)C=CCc1cccc(Cl)c1
Broken: H-C in CS(=O)(=O)C=CCc1ccccc1 112.7, Cl-Cl in ClCl 57.8
Formed: H-Cl in Cl 103.0, C-Cl in CS(=O)(=O)C=CCc1cccc(Cl)c1 96.6
ΔH = 170.5 - 199.6 = -29.1 kcal/mol

OC1CCC(S)C1 + Cl → OC1CC(S)CC1Cl + [H][H]
Broken: C-H in OC1CCC(S)C1 96.8, Cl-H in Cl 103.0
Formed: C-Cl in OC1CC(S)CC1Cl 82.3, H-H in [H][H] 104.1
ΔH = 199.8 - 186.4 = 13.4 kcal/mol